## Proton affinities, computed (gas phase, 298.15 K, from a machine-learned potential, ±0.5 kcal/mol)

### COCc1c(C)cccc1CC(N)(F)Cc1ncon1

ion formed,atom,proton affinity (kcal/mol)
COCc1c(C)cccc1CC([NH3+])(F)Cc1ncon1,N,232.0
COCc1c(C)cccc1CC(N)(F)Cc1noc[nH+]1,N,225.9
COCc1c(C)cccc1CC(N)(F)Cc1nco[nH+]1,N,221.2

### COCc1cc(O)c2c(F)cncc2n1

ion formed,atom,proton affinity (kcal/mol)
COCc1cc(O)c2c(F)cncc2[nH+]1,N,228.3
COCc1cc(O)c2c(F)c[nH+]cc2n1,N,221.6
COCc1cc([OH2+])c2c(F)cncc2n1,O,173.5

### COCc1cc(P(C)C)oc1NN

ion formed,atom,proton affinity (kcal/mol)
COCc1cc([PH+](C)C)oc1NN,P,230.8
COCc1cc(P(C)C)oc1N[NH3+],N,221.6
COCc1cc(P(C)C)oc1[NH2+]N,N,220.5

### COCc1cccnc1NO

ion formed,atom,proton affinity (kcal/mol)
COCc1ccc[nH+]c1NO,N,231.8
COCc1cccnc1[NH2+]O,N,217.4
C[OH+]Cc1cccnc1NO,O,205.6

### COCc1ccnnc1

ion formed,atom,proton affinity (kcal/mol)
COCc1cc[nH+]nc1,N,224.9
COCc1ccn[nH+]c1,N,224.6
C[OH+]Cc1ccnnc1,O,184.6

### COCc1cnno1

ion formed,atom,proton affinity (kcal/mol)
COCc1c[nH+]no1,N,197.7
COCc1cn[nH+]o1,N,191.0

### COCc1conc1O

ion formed,atom,proton affinity (kcal/mol)
COCc1co[nH+]c1O,N,214.8
C[OH+]Cc1conc1O,O,193.7

### COCc1nn[nH]c1N

ion formed,atom,proton affinity (kcal/mol)
COCc1[nH+]n[nH]c1N,N,224.5
COCc1n[nH+][nH]c1N,N,218.3
COCc1nn[nH]c1[NH3+],N,204.4
C[OH+]Cc1nn[nH]c1N,O,203.2

### COCc1nn[nH]n1

ion formed,atom,proton affinity (kcal/mol)
COCc1n[nH]n[nH+]1,N,210.2
COCc1nn[nH][nH+]1,N,195.9
C[OH+]Cc1nn[nH]n1,O,193.7
COCc1n[nH][nH+]n1,N,188.5

### COCc1nnns1

ion formed,atom,proton affinity (kcal/mol)
COCc1[nH+]nns1,N,205.0
COCc1n[nH+]ns1,N,204.0
COCc1nn[nH+]s1,N,197.3
C[OH+]Cc1nnns1,O,187.4

### COCn1ccnc1

ion formed,atom,proton affinity (kcal/mol)
COCn1cc[nH+]c1,N,229.5
C[OH+]Cn1ccnc1,O,183.9

### COCn1cncc1[Si](C)(C)CC(F)(F)F

ion formed,atom,proton affinity (kcal/mol)
COCn1c[nH+]cc1[Si](C)(C)CC(F)(F)F,N,232.5
C[OH+]Cn1cncc1[Si](C)(C)CC(F)(F)F,O,194.9